Reaction energies, computed (isolated molecules, 298.15 K, ±0.6 kcal/mol)

reaction	heat of reaction (kcal/mol)	ΔG (kcal/mol)	log10 K
C=CCC(=NO)C(N)=O + C (methane) -> C=CCC(C)=NO + NC=O (formamide)	7.6	4.9	-3.6
C=CCC(=NO)C(N)=O + ClCl (chlorine) -> C=CC(Cl)C(=NO)C(N)=O + Cl (hydrogen chloride)	-24.9	-24.1	17.6
C=CCC(=NO)C(N)=O + C=CC=C (1,3-butadiene) -> NC(=O)C(CC1CC=CCC1)=NO	-40.7	-25.4	18.6
C=CCC(=NO)C(N)=O + [H][H] (hydrogen) -> CCCC(=NO)C(N)=O	-31.0	-22.3	16.4